Effects of one substituent, computed (gas phase, 298.15 K, ±0.5 kcal/mol)

Addition of methanol to the carbonyl group with CO

substituent,molecule,product,reaction enthalpy (kcal/mol)
dimethylphosphino,CC(=O)CP(C)C,COC(C)(O)CP(C)C,-9.3
chloromethyl,CC(=O)CCCl,COC(C)(O)CCCl,-8.3
2-furyl,2-(2-oxopropyl)furan (CC(=O)Cc1ccco1),COC(C)(O)Cc1ccco1,-10.1
4-cyanophenyl,CC(=O)Cc1ccc(C#N)cc1,COC(C)(O)Cc1ccc(C#N)cc1,-10.7
ethynyl,(2-oxopropyl)acetylene (C#CCC(C)=O),C#CCC(C)(O)OC,-10.5
amino,CC(=O)CN,COC(C)(O)CN,-11.9
methoxy,COCC(C)=O,COCC(C)(O)OC,-10.5
H,acetone (CC(C)=O),COC(C)(C)O,-8.7
cyano,CC(=O)CC#N,COC(C)(O)CC#N,-11.3
hydroxy,CC(=O)CO,COC(C)(O)CO,-10.0
4-methylphenyl,CC(=O)Cc1ccc(C)cc1,COC(C)(O)Cc1ccc(C)cc1,-10.2
chloro,CC(=O)CCl,COC(C)(O)CCl,-11.4
dihydroxyboryl,CC(=O)CB(O)O,COC(C)(O)CB(O)O,-7.2
carboxy,CC(=O)CC(=O)O,COC(C)(O)CC(=O)O,-12.6
methoxycarbonyl,COC(=O)CC(C)=O,COC(=O)CC(C)(O)OC,-13.1
acetamido,CC(=O)CNC(C)=O,COC(C)(O)CNC(C)=O,-9.8

Bond dissociation enthalpy

substituent,molecule,product,bond dissociation enthalpy (kcal/mol)
mercapto,CSc1nc2ccc(S)cc2[nH]1,CSC1=Nc2ccc(S)cc2[N]1 + [H],91.0
methylthio,CSc1ccc2nc(SC)[nH]c2c1,CSC1=Nc2ccc(SC)cc2[N]1 + [H],89.2
formyl,CSc1nc2ccc(C=O)cc2[nH]1,CSC1=Nc2ccc(C=O)cc2[N]1 + [H],94.2
phenyl,CSc1nc2ccc(-c3ccccc3)cc2[nH]1,CSC1=Nc2ccc(-c3ccccc3)cc2[N]1 + [H],92.5
tert-butyl,CSc1nc2ccc(C(C)(C)C)cc2[nH]1,CSC1=Nc2ccc(C(C)(C)C)cc2[N]1 + [H],91.9
ethyl,CCc1ccc2nc(SC)[nH]c2c1,CCc1ccc2c(c1)[N]C(SC)=N2 + [H],92.1
H,CSc1nc2ccccc2[nH]1,CSC1=Nc2ccccc2[N]1 + [H],93.2
benzyl,CSc1nc2ccc(Cc3ccccc3)cc2[nH]1,CSC1=Nc2ccc(Cc3ccccc3)cc2[N]1 + [H],91.8
carbamoyl,CSc1nc2ccc(C(N)=O)cc2[nH]1,CSC1=Nc2ccc(C(N)=O)cc2[N]1 + [H],94.0
fluoro,CSc1nc2ccc(F)cc2[nH]1,CSC1=Nc2ccc(F)cc2[N]1 + [H],92.6
nitro,CSc1nc2ccc([N+](=O)[O-])cc2[nH]1,CSC1=Nc2ccc([N+](=O)[O-])cc2[N]1 + [H],95.6
ethynyl,C#Cc1ccc2nc(SC)[nH]c2c1,C#Cc1ccc2c(c1)[N]C(SC)=N2 + [H],93.2
acetyl,CSc1nc2ccc(C(C)=O)cc2[nH]1,CSC1=Nc2ccc(C(C)=O)cc2[N]1 + [H],93.9
methylsulfonyl,CSc1nc2ccc(S(C)(=O)=O)cc2[nH]1,CSC1=Nc2ccc(S(C)(=O)=O)cc2[N]1 + [H],95.4
carboxy,CSc1nc2ccc(C(=O)O)cc2[nH]1,CSC1=Nc2ccc(C(=O)O)cc2[N]1 + [H],94.5
hydroxymethyl,CSc1nc2ccc(CO)cc2[nH]1,CSC1=Nc2ccc(CO)cc2[N]1 + [H],92.5
chloro,CSc1nc2ccc(Cl)cc2[nH]1,CSC1=Nc2ccc(Cl)cc2[N]1 + [H],93.1
isopropyl,CSc1nc2ccc(C(C)C)cc2[nH]1,CSC1=Nc2ccc(C(C)C)cc2[N]1 + [H],92.1
methoxy,COc1ccc2nc(SC)[nH]c2c1,COc1ccc2c(c1)[N]C(SC)=N2 + [H],88.7
dimethylamino,CSc1nc2ccc(N(C)C)cc2[nH]1,CSC1=Nc2ccc(N(C)C)cc2[N]1 + [H],86.2

Deprotonation enthalpy

substituent,molecule,product,deprotonation enthalpy (kcal/mol)
acetamido,CC(=O)NCC(=O)Nc1cccc(OC(C)=O)c1,CC(=O)N[CH-]C(=O)Nc1cccc(OC(C)=O)c1,355.1
ethynyl,C#CCC(=O)Nc1cccc(OC(C)=O)c1,C#C[CH-]C(=O)Nc1cccc(OC(C)=O)c1,345.9
ethyl,CCCC(=O)Nc1cccc(OC(C)=O)c1,CC[CH-]C(=O)Nc1cccc(OC(C)=O)c1,363.7
trifluoromethyl,CC(=O)Oc1cccc(NC(=O)CC(F)(F)F)c1,CC(=O)Oc1cccc(NC(=O)[CH-]C(F)(F)F)c1,347.4
tert-butyl,CC(=O)Oc1cccc(NC(=O)CC(C)(C)C)c1,CC(=O)Oc1cccc(NC(=O)[CH-]C(C)(C)C)c1,360.0
methoxy,COCC(=O)Nc1cccc(OC(C)=O)c1,CO[CH-]C(=O)Nc1cccc(OC(C)=O)c1,363.6
methyl,CCC(=O)Nc1cccc(OC(C)=O)c1,C[CH-]C(=O)Nc1cccc(OC(C)=O)c1,362.7
vinyl,C=CCC(=O)Nc1cccc(OC(C)=O)c1,C=C[CH-]C(=O)Nc1cccc(OC(C)=O)c1,350.3
carboxy,CC(=O)Oc1cccc(NC(=O)CC(=O)O)c1,CC(=O)Oc1cccc(NC(=O)[CH-]C(=O)O)c1,332.0
acetyl,CC(=O)CC(=O)Nc1cccc(OC(C)=O)c1,CC(=O)[CH-]C(=O)Nc1cccc(OC(C)=O)c1,329.7
fluoro,CC(=O)Oc1cccc(NC(=O)CF)c1,CC(=O)Oc1cccc(NC(=O)[CH-]F)c1,362.6
isopropyl,CC(=O)Oc1cccc(NC(=O)CC(C)C)c1,CC(=O)Oc1cccc(NC(=O)[CH-]C(C)C)c1,362.6
cyclopropyl,CC(=O)Oc1cccc(NC(=O)CC2CC2)c1,CC(=O)Oc1cccc(NC(=O)[CH-]C2CC2)c1,363.0
methylthio,CSCC(=O)Nc1cccc(OC(C)=O)c1,CS[CH-]C(=O)Nc1cccc(OC(C)=O)c1,352.3
hydroxymethyl,CC(=O)Oc1cccc(NC(=O)CCO)c1,CC(=O)Oc1cccc(NC(=O)[CH-]CO)c1,356.0
methoxycarbonyl,COC(=O)CC(=O)Nc1cccc(OC(C)=O)c1,COC(=O)[CH-]C(=O)Nc1cccc(OC(C)=O)c1,335.0
aminomethyl,CC(=O)Oc1cccc(NC(=O)CCN)c1,CC(=O)Oc1cccc(NC(=O)[CH-]CN)c1,362.2
hydroxy,CC(=O)Oc1cccc(NC(=O)CO)c1,CC(=O)Oc1cccc(NC(=O)[CH-]O)c1,360.2
carbamoyl,CC(=O)Oc1cccc(NC(=O)CC(N)=O)c1,CC(=O)Oc1cccc(NC(=O)[CH-]C(N)=O)c1,338.0
formyl,CC(=O)Oc1cccc(NC(=O)CC=O)c1,CC(=O)Oc1cccc(NC(=O)[CH-]C=O)c1,327.3